**Calculated bond lengths and angles (gas phase, atoms numbered as in the SMILES, hydrogens last)**

CC(C)(C)[C@H]1C[C@](Cl)(Br)[C@@]2(CO)C[C@@H](OC(F)(F)F)N[C@@H]12:

{"bond": "C1-C2", "length_angstrom": 1.530}
{"bond": "C2-C3", "length_angstrom": 1.530}
{"bond": "C2-C4", "length_angstrom": 1.532}
{"bond": "C2-C5", "length_angstrom": 1.542}
{"bond": "C5-C6", "length_angstrom": 1.531}
{"bond": "C6-C7", "length_angstrom": 1.519}
{"bond": "C7-Cl8", "length_angstrom": 1.776}
{"bond": "C7-Br9", "length_angstrom": 1.971}
{"bond": "C7-C10", "length_angstrom": 1.538}
{"bond": "C10-C11", "length_angstrom": 1.519}
{"bond": "C11-O12", "length_angstrom": 1.424}
{"bond": "C10-C13", "length_angstrom": 1.540}
{"bond": "C13-C14", "length_angstrom": 1.516}
{"bond": "C14-O15", "length_angstrom": 1.460}
{"bond": "O15-C16", "length_angstrom": 1.332}
{"bond": "C16-F17", "length_angstrom": 1.343}
{"bond": "C16-F18", "length_angstrom": 1.322}
{"bond": "C16-F19", "length_angstrom": 1.342}
{"bond": "C14-N20", "length_angstrom": 1.428}
{"bond": "N20-C21", "length_angstrom": 1.463}
{"bond": "C21-C5", "length_angstrom": 1.563}
{"bond": "C21-C10", "length_angstrom": 1.558}

{"angle": "C1-C2-C3", "value_degrees": 109.8}
{"angle": "C1-C2-C4", "value_degrees": 107.9}
{"angle": "C1-C2-C5", "value_degrees": 109.2}
{"angle": "C3-C2-C4", "value_degrees": 108.2}
{"angle": "C3-C2-C5", "value_degrees": 113.8}
{"angle": "C4-C2-C5", "value_degrees": 107.7}
{"angle": "C2-C5-C6", "value_degrees": 115.5}
{"angle": "C2-C5-C21", "value_degrees": 119.4}
{"angle": "C6-C5-C21", "value_degrees": 104.6}
{"angle": "C5-C6-C7", "value_degrees": 103.2}
{"angle": "C6-C7-Cl8", "value_degrees": 113.1}
{"angle": "C6-C7-Br9", "value_degrees": 108.1}
{"angle": "C6-C7-C10", "value_degrees": 104.3}
{"angle": "Cl8-C7-Br9", "value_degrees": 106.5}

CC(C)(C)[C@H]1C[C@H](Cl)[C@H](N)CC[C@H]1S:

{"bond": "C1-C2", "length_angstrom": 1.532}
{"bond": "C2-C3", "length_angstrom": 1.528}
{"bond": "C2-C4", "length_angstrom": 1.532}
{"bond": "C2-C5", "length_angstrom": 1.557}
{"bond": "C5-C6", "length_angstrom": 1.536}
{"bond": "C6-C7", "length_angstrom": 1.530}
{"bond": "C7-Cl8", "length_angstrom": 1.816}
{"bond": "C7-C9", "length_angstrom": 1.524}
{"bond": "C9-N10", "length_angstrom": 1.461}
{"bond": "C9-C11", "length_angstrom": 1.528}
{"bond": "C11-C12", "length_angstrom": 1.524}
{"bond": "C12-C13", "length_angstrom": 1.530}
{"bond": "C13-S14", "length_angstrom": 1.835}
{"bond": "C13-C5", "length_angstrom": 1.540}

{"angle": "C1-C2-C3", "value_degrees": 108.7}
{"angle": "C1-C2-C4", "value_degrees": 106.9}
{"angle": "C1-C2-C5", "value_degrees": 109.6}
{"angle": "C3-C2-C4", "value_degrees": 108.7}
{"angle": "C3-C2-C5", "value_degrees": 113.4}
{"angle": "C4-C2-C5", "value_degrees": 109.3}
{"angle": "C2-C5-C6", "value_degrees": 111.7}
{"angle": "C2-C5-C13", "value_degrees": 114.0}
{"angle": "C6-C5-C13", "value_degrees": 115.3}
{"angle": "C5-C6-C7", "value_degrees": 118.1}
{"angle": "C6-C7-Cl8", "value_degrees": 106.6}
{"angle": "C6-C7-C9", "value_degrees": 118.3}
{"angle": "Cl8-C7-C9", "value_degrees": 108.0}
{"angle": "C7-C9-N10", "value_degrees": 110.6}

CC(C)(C)[C@H]1C[C@H](Cl)[C@@H](N)CC[C@H]1S:

{"bond": "C1-C2", "length_angstrom": 1.529}
{"bond": "C2-C3", "length_angstrom": 1.532}
{"bond": "C2-C4", "length_angstrom": 1.531}
{"bond": "C2-C5", "length_angstrom": 1.559}
{"bond": "C5-C6", "length_angstrom": 1.537}
{"bond": "C6-C7", "length_angstrom": 1.520}
{"bond": "C7-Cl8", "length_angstrom": 1.813}
{"bond": "C7-C9", "length_angstrom": 1.523}
{"bond": "C9-N10", "length_angstrom": 1.462}
{"bond": "C9-C11", "length_angstrom": 1.528}
{"bond": "C11-C12", "length_angstrom": 1.526}
{"bond": "C12-C13", "length_angstrom": 1.531}
{"bond": "C13-S14", "length_angstrom": 1.835}
{"bond": "C13-C5", "length_angstrom": 1.543}

{"angle": "C1-C2-C3", "value_degrees": 107.6}
{"angle": "C1-C2-C4", "value_degrees": 108.3}
{"angle": "C1-C2-C5", "value_degrees": 110.7}
{"angle": "C3-C2-C4", "value_degrees": 108.5}
{"angle": "C3-C2-C5", "value_degrees": 107.6}
{"angle": "C4-C2-C5", "value_degrees": 113.9}
{"angle": "C2-C5-C6", "value_degrees": 112.4}
{"angle": "C2-C5-C13", "value_degrees": 115.7}
{"angle": "C6-C5-C13", "value_degrees": 111.7}
{"angle": "C5-C6-C7", "value_degrees": 116.4}
{"angle": "C6-C7-Cl8", "value_degrees": 109.8}
{"angle": "C6-C7-C9", "value_degrees": 117.1}
{"angle": "Cl8-C7-C9", "value_degrees": 107.7}
{"angle": "C7-C9-N10", "value_degrees": 107.5}

CC(C)(C)[C@H]1C[C@H](Cl)CCCC[C@@]1(NC(=O)c1ncsn1)B(O)O:

{"bond": "C1-C2", "length_angstrom": 1.535}
{"bond": "C2-C3", "length_angstrom": 1.533}
{"bond": "C2-C4", "length_angstrom": 1.532}
{"bond": "C2-C5", "length_angstrom": 1.572}
{"bond": "C5-C6", "length_angstrom": 1.543}
{"bond": "C6-C7", "length_angstrom": 1.539}
{"bond": "C7-Cl8", "length_angstrom": 1.807}
{"bond": "C7-C9", "length_angstrom": 1.527}
{"bond": "C9-C10", "length_angstrom": 1.527}
{"bond": "C10-C11", "length_angstrom": 1.524}
{"bond": "C11-C12", "length_angstrom": 1.534}
{"bond": "C12-C13", "length_angstrom": 1.552}
{"bond": "C13-N14", "length_angstrom": 1.478}
{"bond": "N14-C15", "length_angstrom": 1.335}
{"bond": "C15=O16", "length_angstrom": 1.228}
{"bond": "C15-C17", "length_angstrom": 1.507}
{"bond": "C17:N18", "length_angstrom": 1.362}
{"bond": "N18:C19", "length_angstrom": 1.306}
{"bond": "C19:S20", "length_angstrom": 1.707}
{"bond": "S20:N21", "length_angstrom": 1.639}
{"bond": "C13-B22", "length_angstrom": 1.608}
{"bond": "B22-O23", "length_angstrom": 1.370}
{"bond": "B22-O24", "length_angstrom": 1.349}
{"bond": "C13-C5", "length_angstrom": 1.563}
{"bond": "N21:C17", "length_angstrom": 1.318}

{"angle": "C1-C2-C3", "value_degrees": 106.0}
{"angle": "C1-C2-C4", "value_degrees": 108.7}
{"angle": "C1-C2-C5", "value_degrees": 107.8}
{"angle": "C3-C2-C4", "value_degrees": 106.8}
{"angle": "C3-C2-C5", "value_degrees": 113.3}
{"angle": "C4-C2-C5", "value_degrees": 113.8}
{"angle": "C2-C5-C6", "value_degrees": 110.3}
{"angle": "C2-C5-C13", "value_degrees": 116.9}
{"angle": "C6-C5-C13", "value_degrees": 112.8}
{"angle": "C5-C6-C7", "value_degrees": 121.1}
{"angle": "C6-C7-Cl8", "value_degrees": 111.8}
{"angle": "C6-C7-C9", "value_degrees": 119.2}
{"angle": "Cl8-C7-C9", "value_degrees": 110.3}
{"angle": "C7-C9-C10", "value_degrees": 119.1}